Electron affinities of radicals (calculated, gas phase, 298.15 K, ±0.6 kcal/mol)

| radical | anion | electron affinity (kcal/mol) |
| --- | --- | --- |
| O=C([CH]c1cn[nH]c1)n1cnnn1 | O=C([CH-]c1cn[nH]c1)n1cnnn1 | 63.9 |
| O=C(CC1=C[N]N=C1)n1cnnn1 | O=C(Cc1cn[n-]c1)n1cnnn1 | 84.6 |
| COc1nc([N+](=O)[O-])nnc1B([O])O | COc1nc([N+](=O)[O-])nnc1B([O-])O | 87.6 |